Molecules relaxed and distorted: computed positions (Å); atoms in the order of the SMILES, hydrogens last

## CS(=O)(=O)/C=C/[C@@H]1C[C@@H]1c1ccc(C#N)cc1

Relaxed:
{"atoms": ["C", "S", "O", "O", "C", "C", "C", "C", "C", "C", "C", "C", "C", "C", "N", "C", "C", "H", "H", "H", "H", "H", "H", "H", "H", "H", "H", "H", "H", "H"],
 "positions": [[-1.777, -2.816, 2.066], [-1.964, -1.144, 2.606], [-2.38, -1.174, 3.977], [-2.746, -0.454, 1.623], [-0.332, -0.51, 2.561], [0.002, 0.39, 1.635], [1.311, 1.04, 1.543], [1.365, 2.456, 1.013], [1.878, 1.348, 0.159], [1.164, 0.879, -1.061], [1.36, -0.435, -1.496], [0.713, -0.918, -2.621], [-0.151, -0.08, -3.331], [-0.83, -0.577, -4.493], [-1.376, -0.987, -5.429], [-0.351, 1.234, -2.913], [0.308, 1.705, -1.785], [-1.426, -2.819, 1.038], [-1.082, -3.329, 2.727], [-2.764, -3.266, 2.138], [0.327, -0.855, 3.347], [-0.754, 0.669, 0.907], [2.032, 0.77, 2.301], [0.415, 2.901, 0.755], [2.078, 3.129, 1.461], [2.954, 1.252, 0.106], [2.023, -1.083, -0.939], [0.866, -1.934, -2.952], [-1.016, 1.878, -3.469], [0.154, 2.728, -1.47]]}

0.880 eV higher:
{"atoms": ["C", "S", "O", "O", "C", "C", "C", "C", "C", "C", "C", "C", "C", "C", "N", "C", "C", "H", "H", "H", "H", "H", "H", "H", "H", "H", "H", "H", "H", "H"],
 "positions": [[-1.812, -2.815, 2.074], [-1.985, -1.146, 2.644], [-2.388, -1.155, 3.97], [-2.756, -0.453, 1.645], [-0.346, -0.522, 2.59], [-0.012, 0.42, 1.639], [1.285, 1.043, 1.522], [1.37, 2.458, 1.044], [1.874, 1.359, 0.133], [1.156, 0.895, -1.091], [1.335, -0.451, -1.494], [0.746, -0.926, -2.638], [-0.209, -0.043, -3.304], [-0.882, -0.595, -4.517], [-1.367, -0.988, -5.451], [-0.327, 1.213, -2.911], [0.306, 1.649, -1.793], [-1.392, -2.788, 1.032], [-1.1, -3.298, 2.719], [-2.753, -3.247, 2.191], [0.349, -0.866, 3.322], [-0.777, 0.655, 0.89], [2.03, 0.766, 2.274], [0.441, 2.901, 0.735], [2.091, 3.144, 1.461], [2.937, 1.257, 0.116], [2.011, -1.058, -0.934], [0.836, -1.926, -2.977], [-1.029, 1.898, -3.461], [0.13, 2.741, -1.47]]}

## CC(=O)N[C@@H]1O[C@@H]1OC(C)=O

1.489 eV higher:
{"atoms": ["C", "C", "O", "N", "C", "O", "C", "O", "C", "C", "O", "H", "H", "H", "H", "H", "H", "H", "H", "H"],
 "positions": [[-2.182, 1.338, 2.345], [-0.78, 1.514, 2.081], [-0.027, 2.432, 2.649], [-0.176, 0.793, 1.091], [1.09, 0.879, 0.703], [1.337, 1.405, -0.717], [1.61, 0.089, -0.377], [0.676, -0.909, -0.86], [1.165, -1.461, -2.048], [0.042, -2.426, -2.543], [2.095, -1.198, -2.658], [-2.465, 1.726, 3.302], [-2.797, 1.913, 1.551], [-2.51, 0.385, 2.198], [-0.81, 0.151, 0.593], [1.79, 1.367, 1.357], [2.703, -0.324, -0.411], [-0.212, -3.079, -1.779], [-0.949, -1.874, -2.85], [0.427, -2.973, -3.395]]}

Relaxed:
{"atoms": ["C", "C", "O", "N", "C", "O", "C", "O", "C", "C", "O", "H", "H", "H", "H", "H", "H", "H", "H", "H"],
 "positions": [[-2.215, 1.382, 2.287], [-0.743, 1.587, 2.044], [-0.076, 2.406, 2.642], [-0.206, 0.774, 1.074], [1.121, 0.924, 0.646], [1.342, 1.396, -0.708], [1.641, 0.061, -0.394], [0.733, -0.887, -0.885], [1.086, -1.458, -2.078], [0.028, -2.411, -2.537], [2.107, -1.2, -2.645], [-2.459, 1.743, 3.28], [-2.776, 1.962, 1.556], [-2.502, 0.336, 2.19], [-0.801, 0.154, 0.554], [1.758, 1.376, 1.39], [2.673, -0.242, -0.485], [-0.216, -3.11, -1.739], [-0.874, -1.852, -2.78], [0.381, -2.941, -3.413]]}

## Br[C@@H]1C[C@@H]2CCC[C@H]1C2

0.956 eV higher:
{"atoms": ["Br", "C", "C", "C", "C", "C", "C", "C", "C", "H", "H", "H", "H", "H", "H", "H", "H", "H", "H", "H", "H", "H"],
 "positions": [[1.237, 2.0, 1.968], [0.517, 0.228, 1.575], [1.404, -0.603, 0.624], [0.413, -1.229, -0.379], [0.277, -0.362, -1.633], [-0.006, 1.096, -1.268], [-1.079, 1.23, -0.185], [-0.887, 0.233, 0.959], [-0.913, -1.191, 0.391], [0.472, -0.235, 2.557], [2.152, 0.013, 0.129], [1.933, -1.367, 1.191], [0.705, -2.242, -0.654], [1.189, -0.42, -2.231], [-0.534, -0.762, -2.248], [0.913, 1.558, -0.904], [-0.301, 1.657, -2.155], [-2.364, 0.993, -0.743], [-1.082, 2.249, 0.202], [-1.643, 0.401, 1.726], [-0.919, -1.93, 1.195], [-1.779, -1.371, -0.246]]}

Relaxed:
{"atoms": ["Br", "C", "C", "C", "C", "C", "C", "C", "C", "H", "H", "H", "H", "H", "H", "H", "H", "H", "H", "H", "H", "H"],
 "positions": [[1.237, 2.0, 1.968], [0.517, 0.228, 1.575], [1.404, -0.603, 0.624], [0.413, -1.229, -0.379], [0.277, -0.362, -1.633], [-0.006, 1.096, -1.268], [-1.079, 1.23, -0.185], [-0.887, 0.233, 0.959], [-0.913, -1.191, 0.391], [0.472, -0.235, 2.557], [2.152, 0.013, 0.129], [1.933, -1.367, 1.191], [0.705, -2.242, -0.654], [1.189, -0.42, -2.231], [-0.534, -0.762, -2.248], [0.913, 1.558, -0.904], [-0.301, 1.657, -2.155], [-2.068, 1.047, -0.615], [-1.082, 2.249, 0.202], [-1.643, 0.401, 1.726], [-0.919, -1.93, 1.195], [-1.779, -1.371, -0.246]]}

## C=C/C=C(/CC#N)C(=O)P(C)C

Relaxed:
{"atoms": ["C", "C", "C", "C", "C", "C", "N", "C", "O", "P", "C", "C", "H", "H", "H", "H", "H", "H", "H", "H", "H", "H", "H", "H"],
 "positions": [[-3.069, 1.575, 0.133], [-2.014, 0.778, 0.349], [-1.481, -0.061, -0.709], [-0.393, -0.859, -0.696], [-0.058, -1.764, -1.865], [-0.918, -1.561, -3.026], [-1.609, -1.379, -3.935], [0.577, -1.047, 0.423], [1.209, -2.092, 0.472], [0.887, 0.257, 1.714], [1.306, 1.67, 0.612], [2.553, -0.295, 2.219], [-3.543, 1.622, -0.839], [-3.477, 2.191, 0.919], [-1.567, 0.742, 1.333], [-2.074, -0.061, -1.619], [0.979, -1.615, -2.168], [-0.129, -2.804, -1.547], [1.726, 2.461, 1.232], [0.408, 2.057, 0.135], [2.033, 1.397, -0.151], [2.471, -1.237, 2.755], [3.214, -0.432, 1.365], [2.968, 0.455, 2.893]]}

9.690 eV higher:
{"atoms": ["C", "C", "C", "C", "C", "C", "N", "C", "O", "P", "C", "C", "H", "H", "H", "H", "H", "H", "H", "H", "H", "H", "H", "H"],
 "positions": [[-2.974, 1.605, 0.169], [-1.938, 0.691, 0.307], [-1.601, -0.055, -0.626], [-0.466, -0.735, -0.571], [-0.172, -1.71, -1.966], [-0.801, -1.617, -2.911], [-1.482, -1.496, -3.942], [0.627, -1.078, 0.519], [1.149, -2.022, 0.501], [0.819, 0.213, 1.764], [1.447, 1.796, 0.631], [2.539, -0.311, 2.237], [-3.494, 1.58, -0.964], [-3.463, 2.025, 0.925], [-1.38, 0.767, 1.389], [-2.079, -0.024, -1.882], [0.934, -1.412, -2.211], [-0.018, -2.847, -1.709], [1.715, 2.361, 1.321], [0.481, 1.941, 0.173], [1.978, 1.366, -0.265], [2.629, -1.295, 2.816], [3.107, -0.37, 1.421], [2.919, 0.537, 2.705]]}

## S/C=C/C=C/c1ccco1

Relaxed:
{"atoms": ["S", "C", "C", "C", "C", "C", "C", "C", "C", "O", "H", "H", "H", "H", "H", "H", "H", "H"],
 "positions": [[-3.569, 0.946, -3.516], [-2.689, 0.786, -2.017], [-1.437, 0.326, -1.859], [-0.796, 0.234, -0.569], [0.46, -0.223, -0.399], [1.129, -0.328, 0.87], [2.377, -0.764, 1.207], [2.483, -0.636, 2.626], [1.295, -0.131, 3.044], [0.458, 0.064, 1.991], [-2.602, 0.487, -4.316], [-3.267, 1.109, -1.16], [-0.866, 0.007, -2.724], [-1.363, 0.55, 0.299], [1.039, -0.543, -1.258], [3.121, -1.133, 0.524], [3.322, -0.884, 3.25], [0.904, 0.133, 4.008]]}

0.942 eV higher:
{"atoms": ["S", "C", "C", "C", "C", "C", "C", "C", "C", "O", "H", "H", "H", "H", "H", "H", "H", "H"],
 "positions": [[-3.553, 0.974, -3.531], [-2.692, 0.71, -2.024], [-1.503, 0.313, -1.819], [-0.829, 0.223, -0.607], [0.418, -0.303, -0.449], [1.074, -0.332, 0.861], [2.314, -0.707, 1.227], [2.455, -0.659, 2.65], [1.277, -0.134, 3.09], [0.409, 0.074, 2.012], [-2.648, 0.492, -4.352], [-3.269, 1.153, -1.153], [-0.867, -0.002, -2.722], [-1.351, 0.443, 0.325], [1.057, -0.55, -1.237], [3.127, -1.125, 0.446], [3.337, -0.927, 3.255], [0.824, 0.149, 3.948]]}

## CC(O)(O)S

Relaxed:
{"atoms": ["C", "C", "O", "O", "S", "H", "H", "H", "H", "H", "H"],
 "positions": [[-0.198, 0.132, -1.149], [-0.008, -0.142, 0.325], [1.355, -0.004, 0.589], [-0.473, -1.414, 0.695], [-1.022, 0.948, 1.392], [0.121, 1.142, -1.393], [0.416, -0.568, -1.719], [-1.242, 0.003, -1.415], [1.471, -0.114, 1.539], [-0.003, -2.053, 0.149], [-0.416, 2.069, 0.988]]}

5.859 eV higher:
{"atoms": ["C", "C", "O", "O", "S", "H", "H", "H", "H", "H", "H"],
 "positions": [[0.012, 0.184, -1.165], [0.074, -0.065, 0.336], [1.276, -0.03, 0.77], [-0.39, -1.419, 0.565], [-1.032, 1.046, 1.535], [0.021, 1.091, -1.53], [0.286, -0.456, -1.634], [-1.332, 0.085, -1.461], [1.231, -0.032, 1.525], [-0.046, -2.149, 0.115], [-0.355, 2.015, 0.937]]}